**Reaction enthalpies from bond strengths (calculated, gas phase, 298.15 K, bond dissociation enthalpies in kJ/mol, machine-learned potential, ±2 kJ/mol)**

ClCN=CCC1CC1 + OO -> OCC1CC1 + OC=NCCl: ΔH -259 kJ/mol
  broken: C-C in ClCN=CCC1CC1 372, O-O in OO 210
  formed: C-O in OCC1CC1 385, C-O in OC=NCCl 456

FCC=NCF + C -> CCF + C=NCF: ΔH 18 kJ/mol
  broken: C-C in FCC=NCF 387, C-H in C 438
  formed: C-C in CCF 388, C-H in C=NCF 419

N#CCC=NCCO + C -> CCN=CCC#N + CO: ΔH 26 kJ/mol
  broken: C-C in N#CCC=NCCO 320, C-H in C 438
  formed: C-C in CCN=CCC#N 330, C-H in CO 402